Geometry, computed (gas phase, Å, at the energy minimum):

ClC/C=C/[C@@H]1C[C@H]1Br, C6H8BrCl

Rotational constants (GHz): 3.692, 0.309, 0.301

16
ClC/C=C/[C@@H]1C[C@H]1Br C6H8BrCl
Cl -2.110 2.947 -0.537
C -1.834 1.800 0.820
C -0.600 1.006 0.591
C -0.615 -0.317 0.428
C 0.575 -1.159 0.176
C 1.871 -0.583 -0.336
C 1.004 -1.389 -1.245
Br 1.569 -3.129 -1.785
H -1.764 2.416 1.712
H -2.714 1.167 0.881
H 0.333 1.557 0.561
H -1.566 -0.839 0.465
H 0.676 -2.026 0.815
H 2.781 -1.042 0.016
H 1.932 0.477 -0.532
H 0.462 -0.886 -2.031

ClC/C=C\[C@@H]1C[C@@H]1Br, C6H8BrCl

Rotational constants (GHz): 2.149, 0.508, 0.480

16
ClC/C=C\[C@@H]1C[C@@H]1Br C6H8BrCl
Cl 2.530 -1.795 0.457
C 2.075 -0.241 -0.329
C 0.983 -0.457 -1.315
C -0.264 0.001 -1.182
C -0.780 0.783 -0.029
C -0.649 0.260 1.385
C -1.987 0.308 0.726
Br -2.840 -1.322 0.222
H 2.980 0.121 -0.809
H 1.787 0.437 0.466
H 1.242 -1.032 -2.195
H -0.972 -0.198 -1.978
H -0.741 1.859 -0.150
H -0.459 0.957 2.187
H -0.195 -0.715 1.494
H -2.713 1.034 1.052

CCOc1cc(NC(=O)c2cccnc2)cc(Cl)n1, C13H12ClN3O2

Rotational constants (GHz): 0.636, 0.142, 0.118

31
CCOc1cc(NC(=O)c2cccnc2)cc(Cl)n1 C13H12ClN3O2
C 0.731 3.112 5.072
C -0.322 2.346 4.313
O 0.313 1.833 3.132
C -0.460 1.139 2.284
C 0.155 0.649 1.134
C -0.620 -0.066 0.232
N 0.014 -0.561 -0.909
C -0.554 -1.192 -1.988
O -1.747 -1.383 -2.113
C 0.417 -1.629 -3.038
C -0.066 -1.818 -4.331
C 0.816 -2.233 -5.313
C 2.145 -2.457 -4.965
N 2.621 -2.308 -3.728
C 1.760 -1.902 -2.792
C -1.978 -0.270 0.506
C -2.448 0.271 1.687
Cl -4.121 0.047 2.076
N -1.741 0.960 2.572
H 1.123 3.927 4.467
H 1.556 2.460 5.352
H 0.297 3.531 5.978
H -0.721 1.515 4.892
H -1.158 2.980 4.021
H 1.207 0.835 0.969
H 0.995 -0.351 -0.979
H -1.111 -1.638 -4.534
H 0.488 -2.385 -6.331
H 2.860 -2.779 -5.711
H 2.172 -1.828 -1.791
H -2.621 -0.808 -0.165

C/N=C(/C)P(C)C, C5H12NP

Rotational constants (GHz): 2.765, 1.813, 1.291

19
C/N=C(/C)P(C)C C5H12NP
C 1.644 -1.706 -1.064
N 1.058 -1.615 0.260
C 0.079 -0.824 0.474
C -0.493 -0.796 1.864
P -0.688 0.235 -0.848
C -1.917 1.209 0.110
C 0.631 1.514 -0.987
H 1.890 -2.748 -1.259
H 0.997 -1.340 -1.867
H 2.578 -1.144 -1.080
H -1.562 -1.014 1.855
H 0.021 -1.537 2.469
H -0.370 0.188 2.318
H -1.490 1.708 0.979
H -2.325 1.964 -0.561
H -2.740 0.572 0.428
H 0.906 1.923 -0.014
H 0.265 2.321 -1.621
H 1.516 1.090 -1.456

C/N=C(\C)P(C)C, C5H12NP

Rotational constants (GHz): 3.261, 1.518, 1.182

19
C/N=C(\C)P(C)C C5H12NP
C -2.397 0.080 -1.082
N -1.401 0.258 -0.033
C -0.348 -0.461 -0.084
C -0.055 -1.486 -1.156
P 0.875 -0.350 1.278
C 2.319 0.246 0.300
C 0.356 1.211 2.070
H -2.941 -0.855 -0.933
H -1.958 0.058 -2.082
H -3.111 0.897 -1.032
H 0.122 -0.996 -2.115
H -0.902 -2.161 -1.282
H 0.822 -2.080 -0.907
H 3.142 0.451 0.983
H 2.083 1.154 -0.256
H 2.648 -0.525 -0.394
H 0.233 2.009 1.339
H -0.594 1.058 2.577
H 1.107 1.492 2.808

NN[C@@H]1CC[C@H]1Cl, C4H9ClN2

Rotational constants (GHz): 3.043, 1.591, 1.199

16
NN[C@@H]1CC[C@H]1Cl C4H9ClN2
N 0.228 -1.852 1.064
N 0.709 -0.556 1.417
C 0.332 0.434 0.443
C -1.161 0.737 0.220
C -0.822 1.047 -1.258
C 0.424 0.176 -1.071
Cl 1.933 0.620 -1.903
H 0.043 -2.352 1.921
H 0.926 -2.373 0.545
H 1.715 -0.558 1.533
H 0.870 1.352 0.682
H -1.599 1.529 0.820
H -1.745 -0.175 0.314
H -1.526 0.744 -2.028
H -0.547 2.091 -1.395
H 0.220 -0.865 -1.304